Computed enthalpies of isomers (gas phase, 298.15 K):

**C4H9NO2S (±1.5 kJ/mol)**

isomer: enthalpy above the lowest of these (kJ/mol)
- ON[C@H]1OCCCS1: 251.3
- CO/C=N/C[S@](C)=O: 203.0
- O[C@H]1CN(S)CCO1: 149.2
- C/N=C/CS(C)(=O)=O: 146.4
- COCN(C=O)CS: 107.2
- CC(=O)NC[S@](C)=O: 84.4
- NCCOC(=O)CS: 60.6
- C[C@H](N)C(=O)OCS: 45.7
- NC(=O)[C@H](CO)CS: 14.2
- CCNC(=O)OCS: 11.3
- NC(=O)C[C@H](S)CO: 9.1
- N[C@H](CS)CC(=O)O: 0.0

**C6H12N2O2 (±0.8 kJ/mol)**

- CN(C)/C(O)=C\C(=O)CN: 73.8
- CN(C)/C(O)=C/C(=O)CN: 0.0

**C15H18N4 (±1.2 kJ/mol)**

- C(=C/n1ccnc1)/[C@H]1CCCCCc2cncnc21: 6.8
- C(=C\n1ccnc1)/[C@H]1CCCCCc2cncnc21: 0.0

**C8H7FN2O2S (±3 kJ/mol)**

- N#CCNS(=O)(=O)c1cccc(F)c1: 82.1
- N#Cc1cccc(S(=O)(=O)NCF)c1: 55.9
- CS(=O)(=O)c1nc2ccc(F)cc2[nH]1: 19.5
- CS(=O)(=O)c1ccc2nc(F)[nH]c2c1: 0.0